Distorted molecules: calculated positions (Å), displacements from the relaxed shape (Å), forces (kcal/mol/Å, ±0.2) and work on the way back, half of force times distance (kcal/mol); atoms in the order of the SMILES, hydrogens last

C=C/C=C(/OC)C1CC1:

atom  x (Å)   y (Å)   z (Å)   dx (Å)  dy (Å)  dz (Å)  Fx (kcal/mol/Å)  Fy (kcal/mol/Å)  Fz (kcal/mol/Å)  work (kcal/mol)
C1    1.266   -2.783  1.160   0.022   0.070   0.254   52.2             -224.9           -104.2           20.5
C2    0.951   -1.708  0.684   0.056   -0.146  -0.144  -54.9            275.5            103.0            29.1
C3    0.533   -0.756  -0.306  0.104   0.174   0.086   33.2             -309.4           -101.0           29.5
C4    0.211   0.433   -0.404  0.122   0.061   0.073   -24.4            -1.5             -55.2            3.5
O5    -0.105  0.999   -1.526  0.192   0.009   0.100   -32.6            8.9              -86.5            7.4
C6    -0.289  0.141   -2.657  0.033   -0.063  0.144   13.4             30.7             -98.5            7.8
C7    -0.047  1.187   0.628   -0.159  -0.148  -0.024  174.3            176.6            137.8            28.6
C8    -1.176  1.979   0.843   -0.049  -0.158  -0.095  138.8            176.5            130.2            23.5
C9    -0.570  1.227   1.969   0.121   0.158   0.073   -228.9           -197.6           -377.8           43.2
H10   1.888   -3.259  1.872   0.296   0.025   0.039   -7.1             5.6              23.9             0.5
H11   1.308   -3.637  -0.065  0.119   -0.132  -0.108  -1.0             31.5             70.0             5.9
H12   0.911   -0.950  1.766   -0.059  -0.006  0.054   10.4             -29.4            -49.4            1.6
H13   0.328   -1.510  -1.328  -0.056  0.050   -0.058  24.0             54.3             53.9             0.9
H14   -0.760  0.847   -3.532  -0.129  -0.022  0.069   28.3             -33.1            52.8             -0.4
H15   -1.002  -0.718  -2.624  0.034   -0.102  0.085   13.1             17.8             20.3             -0.2
H16   0.730   -0.250  -3.124  0.064   -0.047  -0.102  -45.8            18.0             29.3             3.4
H17   1.202   1.846   0.863   0.150   -0.008  0.076   -73.7            -22.2            -25.0            6.4
H18   -1.927  1.870   0.307   0.061   -0.066  -0.013  -166.1           -40.8            -89.9            3.1
H19   -0.969  3.101   1.062   0.031   -0.067  -0.164  -10.0            -40.1            -25.6            -3.3
H20   -0.318  1.361   2.754   -0.051  -0.008  -0.088  152.8            104.5            381.1            21.1
H21   -1.215  0.330   2.040   0.050   0.175   0.120   3.7              -0.9             10.7             -0.7

Sum of the work: 231.7 kcal/mol. Energy above the relaxed shape: 259.4 kcal/mol

O=C(/C=C/O)Cc1cccs1:

atom  x (Å)   y (Å)   z (Å)   dx (Å)  dy (Å)  dz (Å)  Fx (kcal/mol/Å)  Fy (kcal/mol/Å)  Fz (kcal/mol/Å)  work (kcal/mol)
O1    -1.033  -2.510  -1.247  -0.032  0.010   -0.022  38.6             46.4             50.1             0.9
C2    -0.505  -1.656  -0.479  0.017   0.020   0.012   10.1             -29.0            -65.2            0.6
C3    1.021   -1.339  -0.445  0.098   0.084   -0.053  -71.5            -54.7            -8.3             5.6
C4    1.813   -2.194  -1.135  0.042   -0.043  -0.004  24.6             56.5             17.7             0.7
O5    3.188   -1.978  -1.171  0.079   0.059   -0.021  -41.0            -47.2            -25.9            2.7
C6    -1.380  -0.782  0.375   0.043   0.050   -0.029  -66.0            -66.2            12.3             3.3
C7    -1.136  0.623   0.420   -0.030  -0.006  0.044   13.4             45.9             -36.4            1.1
C8    -0.616  1.390   1.397   -0.030  -0.011  0.019   16.2             52.0             -7.3             0.6
C9    -0.362  2.790   1.000   0.013   0.037   0.010   -37.7            -40.4            -45.0            1.2
C10   -0.779  3.037   -0.315  -0.044  0.056   -0.009  11.0             -84.6            58.4             2.9
S11   -1.317  1.544   -1.086  0.013   -0.017  -0.032  2.4              15.1             29.9             0.6
H12   1.227   -0.599  0.292   -0.050  0.042   0.024   21.5             12.3             1.7              0.3
H13   1.372   -2.938  -1.767  -0.039  -0.019  0.033   7.1              -8.4             -5.5             0.1
H14   3.307   -1.327  -0.515  -0.071  0.011   0.031   15.5             28.5             24.1             0.0
H15   -1.365  -1.225  1.374   -0.071  -0.039  -0.056  10.4             4.7              7.0              0.7
H16   -2.470  -1.035  0.111   -0.020  0.000   0.006   34.6             11.1             -3.2             0.4
H17   -0.338  1.037   2.364   0.033   0.027   0.001   -0.7             -7.4             11.2             0.1
H18   0.011   3.528   1.651   -0.006  0.010   0.009   8.6              15.8             13.6             -0.1
H19   -0.717  3.889   -0.869  -0.025  -0.016  -0.011  2.9              49.6             -29.2            0.3

Sum of the work: 22.0 kcal/mol. Energy above the relaxed shape: 22.7 kcal/mol

N#CC[C@H]1C[C@@H]1C=O:

atom  x (Å)   y (Å)   z (Å)   dx (Å)  dy (Å)  dz (Å)  Fx (kcal/mol/Å)  Fy (kcal/mol/Å)  Fz (kcal/mol/Å)  work (kcal/mol)
N1    2.764   -0.310  1.673   0.092   -0.058  0.039   -80.4            -44.8            -81.9            4.0
C2    1.993   -0.767  0.857   0.009   -0.011  0.004   89.6             49.6             87.5             -0.3
C3    1.119   -1.332  -0.142  0.038   0.021   -0.012  -55.3            -20.1            31.1             1.4
C4    -0.224  -0.588  -0.271  0.007   0.020   -0.028  57.7             56.1             94.1             0.6
C5    -0.883  0.019   0.977   -0.014  -0.017  0.047   70.0             8.4              -120.4           3.4
C6    -0.247  0.950   -0.193  0.011   0.048   -0.033  -20.1            -72.5            35.3             2.4
C7    -1.217  1.587   -1.061  -0.021  -0.015  0.003   61.2             70.5             -4.7             1.2
O8    -2.232  1.104   -1.414  0.020   -0.025  0.008   -52.7            -26.1            -15.5            0.3
H9    1.586   -1.347  -1.079  -0.006  0.025   0.013   19.9             -5.0             -29.7            0.3
H10   0.844   -2.378  0.191   -0.054  0.010   0.028   13.4             22.1             -11.8            0.4
H11   -0.867  -0.989  -0.909  0.041   0.024   0.072   -58.5            -37.5            -63.7            3.9
H12   -0.330  0.039   1.816   0.014   0.014   -0.057  32.8             0.6              65.4             1.6
H13   -1.883  0.014   0.937   0.065   -0.016  -0.032  -79.1            0.2              7.2              2.7
H14   0.691   1.337   0.097   0.026   -0.076  0.018   13.9             23.0             -1.3             0.7
H15   -0.887  2.634   -1.427  -0.001  0.033   -0.018  -12.2            -24.4            8.1              0.5

Sum of the work: 23.1 kcal/mol. Energy above the relaxed shape: 23.0 kcal/mol

CS(=O)(=O)OCc1ccc(F)cc1:

atom  x (Å)   y (Å)   z (Å)   dx (Å)  dy (Å)  dz (Å)  Fx (kcal/mol/Å)  Fy (kcal/mol/Å)  Fz (kcal/mol/Å)  work (kcal/mol)
C1    1.398   -1.410  -1.321  0.000   0.000   0.000   -3.8             2.0              3.6              0.0
S2    0.429   -0.571  -2.525  0.000   0.000   0.000   -129.4           -6.6             219.1            0.0
O3    1.097   -0.554  -3.647  -0.057  -0.002  0.097   136.0            3.3              -231.2           15.1
O4    -0.907  -1.068  -2.469  0.000   0.000   0.000   -1.6             0.7              3.3              0.0
O5    0.436   0.924   -2.001  0.000   0.000   0.000   -4.3             1.9              4.7              0.0
C6    -0.663  1.369   -1.159  0.000   0.000   0.000   1.7              0.4              -0.7             0.0
C7    -0.558  0.841   0.239   0.000   0.000   0.000   0.5              0.6              -0.3             0.0
C8    -1.411  -0.167  0.680   0.000   0.000   0.000   -0.7             -0.3             -0.7             0.0
C9    -1.291  -0.688  1.964   0.000   0.000   0.000   0.5              0.3              0.4              0.0
C10   -0.301  -0.185  2.787   0.000   0.000   0.000   -0.4             -0.5             0.4              0.0
F11   -0.175  -0.681  4.026   0.000   0.000   0.000   0.0              0.0              -0.3             0.0
C12   0.567   0.815   2.381   0.000   0.000   0.000   0.1              0.3              -0.2             0.0
C13   0.428   1.327   1.099   0.000   0.000   0.000   -0.3             0.0              -0.1             0.0
H14   1.484   -2.439  -1.660  0.000   0.000   0.000   -0.1             -0.7             0.2              0.0
H15   0.893   -1.361  -0.360  0.000   0.000   0.000   1.5              -1.1             0.3              0.0
H16   2.374   -0.938  -1.280  0.000   0.000   0.000   0.2              -0.1             0.2              0.0
H17   -0.570  2.451   -1.186  0.000   0.000   0.000   -0.3             -0.1             0.3              0.0
H18   -1.597  1.068   -1.626  0.000   0.000   0.000   0.1              0.0              0.1              0.0
H19   -2.162  -0.560  0.007   0.000   0.000   0.000   0.4              0.2              0.3              0.0
H20   -1.944  -1.468  2.325   0.000   0.000   0.000   -0.2             -0.3             0.2              0.0
H21   1.322   1.179   3.062   0.000   0.000   0.000   0.1              0.0              0.1              0.0
H22   1.094   2.110   0.760   0.000   0.000   0.000   0.0              -0.1             0.0              0.0

Sum of the work: 15.1 kcal/mol. Energy above the relaxed shape: 13.4 kcal/mol

COC(=O)[C@H](O)C(=O)CCC#N:

atom  x (Å)   y (Å)   z (Å)   dx (Å)  dy (Å)  dz (Å)  Fx (kcal/mol/Å)  Fy (kcal/mol/Å)  Fz (kcal/mol/Å)  work (kcal/mol)
C1    2.545   0.753   1.446   0.041   0.140   0.049   -116.9           -200.5           -54.6            17.8
O2    1.245   1.148   1.053   0.039   0.035   0.037   -87.0            8.5              -0.1             1.5
C3    0.116   0.502   1.485   -0.065  0.076   0.007   88.5             -162.7           72.3             8.8
O4    0.149   -0.689  2.270   -0.085  -0.170  0.042   3.8              154.6            -84.5            15.1
C5    -1.178  0.768   0.893   -0.030  -0.158  -0.033  -20.2            148.2            40.4             12.1
O6    -2.229  0.107   1.458   -0.033  -0.101  -0.054  32.1             -23.7            41.7             0.5
C7    -1.228  0.640   -0.604  -0.092  -0.076  -0.016  -61.2            -344.7           461.0            -12.2
O8    -1.045  1.405   -1.245  -0.122  -0.221  0.104   116.2            553.2            -440.8           91.1
C9    -1.406  -0.617  -0.967  -0.024  0.085   0.103   -5.8             -224.4           -123.3           15.8
C10   -0.460  -0.852  -2.324  0.071   0.150   -0.019  -151.7           -48.8            -62.4            8.5
C11   0.760   -1.165  -1.814  -0.126  -0.125  0.126   343.4            73.0             0.2              26.2
N12   2.089   -0.944  -1.755  0.104   0.120   -0.174  -239.5           -52.7            2.4              15.8
H13   2.589   -0.509  0.996   -0.070  -0.148  0.052   11.7             87.1             23.8             6.2
H14   2.478   0.564   2.412   -0.093  0.017   -0.066  15.4             -4.5             105.5            4.2
H15   3.201   1.322   1.038   -0.009  -0.011  0.034   92.8             84.7             -53.7            1.8
H16   -1.216  2.156   1.114   0.022   0.159   0.001   -4.3             -82.9            -14.7            6.6
H17   -1.719  -0.375  2.188   0.063   0.048   0.070   -28.2            2.9              -18.1            1.5
H18   -2.416  -0.693  -1.394  0.024   0.093   -0.076  0.1              -16.0            17.5             1.4
H19   -1.025  -1.473  -0.333  0.159   -0.058  -0.060  -30.2            27.2             -3.2             3.1
H20   -0.762  -0.111  -3.322  -0.085  0.117   -0.266  38.4             -43.0            74.6             14.1
H21   -0.772  -1.995  -2.714  0.033   -0.033  0.023   2.5              64.5             16.1             0.8

Sum of the work: 240.7 kcal/mol. Energy above the relaxed shape: 244.0 kcal/mol